Electron affinities of radicals, calculated (gas phase, 298.15 K, ±0.4 kcal/mol)

| radical | anion | electron affinity (kcal/mol) |
| --- | --- | --- |
| [CH2]C(=O)OCO | [CH2-]C(=O)OCO | 48.6 |